**Electron affinities of radicals, computed (gas phase, 298.15 K, ±1.9 kJ/mol)**

radical: anion | electron affinity (kJ/mol)
- [CH2]S(=O)CCC1CCC1: [CH2-]S(=O)CCC1CCC1 | 173
- CS(=O)[CH]CC1CCC1: CS(=O)[CH-]CC1CCC1 | 150
- [CH2]S(=O)CCC1CO1: [CH2-]S(=O)CCC1CO1 | 188
- CS(=O)[CH]CC1CO1: CS(=O)[CH-]CC1CO1 | 172
- [CH2]S(=O)CCOC(F)(F)F: [CH2-]S(=O)CCOC(F)(F)F | 208
- [CH2]S(=O)CCS(C)=O: [CH2-]S(=O)CCS(C)=O | 206
- CS(=O)[CH]CS(C)=O: CS(=O)[CH-]CS(C)=O | 204